Calculated geometry (gas phase, Å, at the energy minimum)

C#CC/N=C/C=C/C(=O)O, C7H7NO2:

17
C#CC/N=C/C=C/C(=O)O
C 3.9528 -1.7496 1.2031
O -2.9524 3.0244 -1.3854
N 0.6552 -1.3725 0.2208
C -0.7715 0.2639 -0.7318
O -2.1672 1.5480 -2.8825
H 0.9811 -1.3852 2.3246
C -0.0812 -0.3478 0.3935
H -0.2213 0.1113 1.3783
H -0.6369 -0.1832 -1.7079
C 1.2994 -1.9066 1.4147
H -3.3618 3.3592 -2.1930
H 1.0104 -2.9538 1.5073
C 2.7547 -1.8270 1.2942
C -2.2284 1.9450 -1.7478
C -1.5461 1.3450 -0.5835
H 5.0087 -1.6860 1.1168
H -1.6955 1.8149 0.3787

Rotational constants (GHz): 5.066, 0.391, 0.386

O=Cc1ccc(S)[nH]1, C5H5NOS:

13
O=Cc1ccc(S)[nH]1
S -1.6182 -2.1538 1.3881
H 1.0628 -0.9054 1.2194
C 2.0381 1.0306 -0.3975
C -0.4329 0.7261 -1.0771
H -1.9629 -1.3942 2.4366
H 2.1837 1.8100 -1.1611
N 0.4044 -0.5185 0.5645
H -0.5083 1.4516 -1.8689
C -1.4496 -0.1221 -0.5958
C -0.9019 -0.8788 0.4275
C 0.7086 0.4598 -0.3377
H -2.4674 -0.1905 -0.9360
O 2.9435 0.6851 0.3380

Rotational constants (GHz): 4.108, 1.036, 0.832